**Conformers (computed, gas phase, atoms numbered as in the SMILES, hydrogens last, ±0.1 kcal/mol)**

c1ccc(N[C@H]2CC[C@]34CCCC[C@@H]3CSC[C@@H]4NC2)cc1:

conformer,shape,ΔE (kcal/mol)
1,C3-C4-N5-C6 155°; C4-N5-C6-C7 173°; C8 on C9 axial; C18 on C9 equatorial; C15 on C14 equatorial; C8 on C9 axial; C10 on C9 equatorial; C13 on C14 equatorial; N19 on C18 equatorial,0.00
2,C3-C4-N5-C6 -12°; C4-N5-C6-C7 74°; C8 on C9 axial; C18 on C9 equatorial; C15 on C14 equatorial; C8 on C9 axial; C10 on C9 equatorial; C13 on C14 equatorial; N19 on C18 equatorial,0.04
3,C3-C4-N5-C6 -21°; C4-N5-C6-C7 -54°; C8 on C9 axial; C18 on C9 equatorial; C15 on C14 equatorial; C8 on C9 axial; C10 on C9 equatorial; C13 on C14 equatorial; N19 on C18 equatorial,0.84
4,C3-C4-N5-C6 -43°; C4-N5-C6-C7 163°; C8 on C9 axial; C18 on C9 equatorial; C15 on C14 equatorial; C8 on C9 axial; C10 on C9 equatorial; C13 on C14 equatorial; N19 on C18 equatorial,1.02
5,C3-C4-N5-C6 -27°; C4-N5-C6-C7 173°,2.52

c1ccc(N[C@H]2CC[C@@]34CCCC[C@H]3CSC[C@@H]4NC2)cc1:

conformer,shape,ΔE (kcal/mol)
1,C3-C4-N5-C6 -29°; C4-N5-C6-C7 175°,0.00
2,C3-C4-N5-C6 -168°; C4-N5-C6-C7 152°,0.53
3,C3-C4-N5-C6 168°; C4-N5-C6-C7 84°,0.73
4,C3-C4-N5-C6 -157°; C4-N5-C6-C7 53°,3.20
5,C3-C4-N5-C6 164°; C4-N5-C6-C7 91°,4.22

CC(C)CC[C@H]([SiH3])Cl:

conformer,shape,ΔE (kcal/mol)
1,C1-C2-C4-C5 -180°; C2-C4-C5-C6 55°; C4-C5-C6-Si7 179°,0.00
2,C1-C2-C4-C5 176°; C2-C4-C5-C6 -177°; C4-C5-C6-Si7 -176°,0.17
3,C1-C2-C4-C5 -62°; C2-C4-C5-C6 -172°; C4-C5-C6-Si7 -66°,0.56
4,C1-C2-C4-C5 -55°; C2-C4-C5-C6 -57°; C4-C5-C6-Si7 -65°,0.64
5,C1-C2-C4-C5 61°; C2-C4-C5-C6 178°; C4-C5-C6-Si7 -71°,0.77

C[C@H]1CCC[C@](C=O)(OC(F)(F)F)NCC1:

conformer,shape,ΔE (kcal/mol)
1,C5-C6-C7-O8 114°; C5-C6-O9-C10 -171°; C6-O9-C10-F11 -45°,0.00
2,C5-C6-C7-O8 -12°; C5-C6-O9-C10 86°; C6-O9-C10-F11 -174°,1.79
3,C5-C6-C7-O8 3°; C5-C6-O9-C10 49°; C6-O9-C10-F11 165°,2.17

C[C@H]1CCC[C@@](C=O)(OC(F)(F)F)NCC1:

conformer,shape,ΔE (kcal/mol)
1,C5-C6-C7-O8 -126°; C5-C6-O9-C10 -171°; C6-O9-C10-F11 -178°,0.00
2,C5-C6-C7-O8 -140°; C5-C6-O9-C10 -33°; C6-O9-C10-F11 -49°,1.71
3,C5-C6-C7-O8 -24°; C5-C6-O9-C10 -60°; C6-O9-C10-F11 -43°,3.03
4,C5-C6-C7-O8 -122°; C5-C6-O9-C10 -163°; C6-O9-C10-F11 -48°,3.59
5,C5-C6-C7-O8 -105°; C5-C6-O9-C10 178°; C6-O9-C10-F11 40°; hydrogen bond N14-H···O8 2.14 Å,3.96

CP(C)/C=C\Cc1ccc(C#N)cc1:

conformer,shape,ΔE (kcal/mol)
1,C1-P2-C4-C5 124°; C4-C5-C6-C7 -107°; C5-C6-C7-C8 82°,0.00
2,C1-P2-C4-C5 122°; C4-C5-C6-C7 -106°; C5-C6-C7-C8 -94°,0.00
3,C1-P2-C4-C5 130°; C4-C5-C6-C7 114°; C5-C6-C7-C8 106°,0.03